Conformers of CC(C)c1snnc1B(O)O (calculated, isolated molecules, atoms numbered as in the SMILES, hydrogens last, ±0.1 kcal/mol)

| conformer | shape | ΔE (kcal/mol) |
| --- | --- | --- |
| 1 | C1-C2-C4-S5 95°; N7-C8-B9-O10 1°; C8-B9-O10-H19 0°; C8-B9-O11-H20 -180° | 0.00 |
| 2 | C1-C2-C4-S5 -118°; N7-C8-B9-O10 1°; C8-B9-O10-H19 0°; C8-B9-O11-H20 -180°; hydrogen bond O10-H···N7 2.23 Å | 1.22 |
| 3 | C1-C2-C4-S5 90°; N7-C8-B9-O10 7°; C8-B9-O10-H19 -179°; C8-B9-O11-H20 -179° | 7.72 |